**Computed enthalpies of homolysis of CC(=O)NCC(N)=O (isolated molecules, 298.15 K, machine-learned potential, ±0.5 kcal/mol)**

{"bond": "N-H", "radicals_formed": "CC(=O)NCC([NH])=O + [H]", "enthalpy_of_homolysis_kcal_per_mol": 113.8}
{"bond": "N-H", "radicals_formed": "CC(=O)[N]CC(N)=O + [H]", "enthalpy_of_homolysis_kcal_per_mol": 108.7}
{"bond": "C-N", "radicals_formed": "CC(=O)NC[C]=O + [NH2]", "enthalpy_of_homolysis_kcal_per_mol": 101.7}
{"bond": "C-H", "radicals_formed": "[CH2]C(=O)NCC(N)=O + [H]", "enthalpy_of_homolysis_kcal_per_mol": 98.5}
{"bond": "C-N", "radicals_formed": "C[C]=O + [NH]CC(N)=O", "enthalpy_of_homolysis_kcal_per_mol": 96.0}
{"bond": "C-N", "radicals_formed": "CC([NH])=O + [CH2]C(N)=O", "enthalpy_of_homolysis_kcal_per_mol": 94.1}
{"bond": "C-C", "radicals_formed": "[CH3] + NC(=O)CN[C]=O", "enthalpy_of_homolysis_kcal_per_mol": 89.8}
{"bond": "C-H", "radicals_formed": "CC(=O)N[CH]C(N)=O + [H]", "enthalpy_of_homolysis_kcal_per_mol": 85.1}
{"bond": "C-C", "radicals_formed": "[CH2]NC(C)=O + N[C]=O", "enthalpy_of_homolysis_kcal_per_mol": 82.7}